**Reaction enthalpies from bond strengths, computed (gas phase, 298.15 K, bond dissociation enthalpies in kJ/mol, machine-learned potential, ±2 kJ/mol)**

CC(=CS(C)=O)CCl + hydrogen peroxide (OO) -> OCCl + CC(O)=CS(C)=O: ΔH -272.6 kJ/mol
  broken: C-C in CC(=CS(C)=O)CCl 390.9, O-O in hydrogen peroxide (OO) 209.5
  formed: C-O in OCCl 395.7, C-O in CC(O)=CS(C)=O 477.3

CCN1CC(C(N)=O)CC1=O + hydrogen fluoride (F) -> CCF + NC(=O)C1CNC(=O)C1: ΔH 40.3 kJ/mol
  broken: C-N in CCN1CC(C(N)=O)CC1=O 392.7, F-H in hydrogen fluoride (F) 570.3
  formed: C-F in CCF 473.2, N-H in NC(=O)C1CNC(=O)C1 449.5

CC(=O)c1nc(O)co1 + hydrogen peroxide (OO) -> Oc1coc(O)n1 + acetic acid (CC(=O)O): ΔH -325.4 kJ/mol
  broken: C-C in CC(=O)c1nc(O)co1 432.5, O-O in hydrogen peroxide (OO) 209.5
  formed: C-O in Oc1coc(O)n1 509.9, C-O in acetic acid (CC(=O)O) 457.5

NCC1CC(=O)N1 + hydrogen bromide (Br) -> O=C1CC(Br)N1 + methylamine (CN): ΔH 33.0 kJ/mol
  broken: C-C in NCC1CC(=O)N1 347.2, Br-H in hydrogen bromide (Br) 364.7
  formed: C-Br in O=C1CC(Br)N1 291.1, C-H in methylamine (CN) 387.8

N#Cc1cc(Cl)[nH]n1 + hydrogen chloride (Cl) -> Clc1cc(Cl)[nH]n1 + hydrogen cyanide (C#N): ΔH 55.0 kJ/mol
  broken: C-C in N#Cc1cc(Cl)[nH]n1 567.4, Cl-H in hydrogen chloride (Cl) 431.1
  formed: C-Cl in Clc1cc(Cl)[nH]n1 415.2, C-H in hydrogen cyanide (C#N) 528.3

C#CCOC(=O)C(N)C(=O)OC + hydrogen fluoride (F) -> COC(=O)C(N)C(=O)OCF + acetylene (C#C): ΔH 40.2 kJ/mol
  broken: C-C in C#CCOC(=O)C(N)C(=O)OC 508.3, F-H in hydrogen fluoride (F) 570.3
  formed: C-F in COC(=O)C(N)C(=O)OCF 481.2, C-H in acetylene (C#C) 557.2